## Reaction enthalpies from bond strengths (calculated, gas phase, 298.15 K, bond dissociation enthalpies in kJ/mol, ±3 kJ/mol)

N#Cc1nc(CN)cc([N+](=O)[O-])n1 + Cl -> N#Cc1nc(Cl)cc([N+](=O)[O-])n1 + CN; broken C-C in N#Cc1nc(CN)cc([N+](=O)[O-])n1 405.3, Cl-H in Cl 431.1; formed C-Cl in N#Cc1nc(Cl)cc([N+](=O)[O-])n1 387.5, C-H in CN 387.8; ΔH 836.4 - 775.3 = 61.1 kJ/mol

NC(=O)c1cc(C(=O)O)nc(C(F)(F)F)n1 + CCl -> C + NC(=O)c1nc(C(F)(F)F)nc(C(=O)O)c1Cl; broken H-C in NC(=O)c1cc(C(=O)O)nc(C(F)(F)F)n1 502.7, C-Cl in CCl 349.7; formed H-C in C 438.0, C-Cl in NC(=O)c1nc(C(F)(F)F)nc(C(=O)O)c1Cl 380.5; ΔH 852.4 - 818.5 = 33.9 kJ/mol

NCc1nc(O)cc(Cc2ccccc2)n1 + ClCl -> ClCc1ccccc1 + NCc1nc(O)cc(Cl)n1; broken C-C in NCc1nc(O)cc(Cc2ccccc2)n1 370.3, Cl-Cl in ClCl 242.0; formed C-Cl in ClCc1ccccc1 299.6, C-Cl in NCc1nc(O)cc(Cl)n1 389.5; ΔH 612.3 - 689.1 = -76.8 kJ/mol